# Proton affinities (calculated, gas phase, 298.15 K, ±0.5 kcal/mol)

## CS(=O)CC=C=O

ion formed	atom	proton affinity (kcal/mol)
CS(=[OH+])CC=C=O	O	211.1

## O=C(C=COC(F)(F)F)CC1CO1

ion formed	atom	proton affinity (kcal/mol)
[OH+]=C(C=COC(F)(F)F)CC1CO1	O	208.3